## Reaction thermochemistry, computed (isolated molecules, 298.15 K, ±0.6 kcal/mol)

reaction: reaction enthalpy (kcal/mol) | ΔG (kcal/mol) | log10 K
CSNP(C)C + O=C(O)O → CSN(C(=O)O)P(C)C + O: -1.8 | -0.4 | 0.3
CNC(=O)N(SC)P(C)C + O → CSN(C(=O)O)P(C)C + CN: 8.5 | 8.2 | -6.0
CSN(C(=O)O)P(C)CCl + Cl → CSN(C(=O)O)P(C)C + ClCl: 26.3 | 25.5 | -18.7
COC(=O)N(SC)P(C)C + O → CSN(C(=O)O)P(C)C + CO: 4.6 | 3.4 | -2.5
CP(C)N(SCCl)C(=O)O + Cl → CSN(C(=O)O)P(C)C + ClCl: 26.7 | 25.5 | -18.7
CN=C(C=[N+]=[N-])CC1CO1 + O → [N-]=[N+]=CC(=O)CC1CO1 + CN: -0.5 | -2.0 | 1.5
N#CC(O)(C=[N+]=[N-])CC1CO1 → [N-]=[N+]=CC(=O)CC1CO1 + C#N: 1.3 | -10.1 | 7.4
C=[N+]=[N-] + CC(=O)CC1CO1 → [N-]=[N+]=CC(=O)CC1CO1 + C: -10.7 | -9.1 | 6.6
[N-]=[N+]=CC(O)(O)CC1CO1 → [N-]=[N+]=CC(=O)CC1CO1 + O: -0.8 | -12.8 | 9.4
[N-]=[N+]=CC(=O)CC(O)CO → [N-]=[N+]=CC(=O)CC1CO1 + O: 23.5 | 12.8 | -9.4
[N-]=[N+]=CC(=O)C(Cl)C1CO1 + Cl → [N-]=[N+]=CC(=O)CC1CO1 + ClCl: 27.6 | 26.9 | -19.7
COC(O)(C=[N+]=[N-])CC1CO1 → [N-]=[N+]=CC(=O)CC1CO1 + CO: 3.4 | -9.8 | 7.2
[N-]=[N+]=CC(CC1CO1)=NO + O → [N-]=[N+]=CC(=O)CC1CO1 + NO: 6.3 | 5.0 | -3.7
C#N + CC1CC(=O)N(C2CC2)C1 → N#CC1CC(=O)N(C2CC2)C1 + C: -7.1 | -6.8 | 5.0
NC(=O)C1CC(=O)N(C2CC2)C1 → N#CC1CC(=O)N(C2CC2)C1 + O: 18.6 | 7.7 | -5.6
CCCN1CC(C#N)CC1=O → N#CC1CC(=O)N(C2CC2)C1 + [H][H]: 37.7 | 30.1 | -22.1
CC(C)N1CC(C#N)CC1=O → N#CC1CC(=O)N(C2CC2)C1 + [H][H]: 39.9 | 31.9 | -23.4
N#CC1CC(=O)N(C2(Cl)CC2)C1 + Cl → N#CC1CC(=O)N(C2CC2)C1 + ClCl: 30.0 | 29.0 | -21.2
N#CC1(Cl)CC(=O)N(C2CC2)C1 + Cl → N#CC1CC(=O)N(C2CC2)C1 + ClCl: 25.1 | 24.2 | -17.8
C#CCC(Cl)c1ccc(C#N)cc1 + Cl → C#CCCc1ccc(C#N)cc1 + ClCl: 28.5 | 27.8 | -20.4
C#CCCc1ccc(C#N)cc1[N+](=O)[O-] + O → C#CCCc1ccc(C#N)cc1 + O[N+](=O)[O-]: 26.2 | 24.3 | -17.8
C#CCCc1ccc(C)cc1 + C#N → C#CCCc1ccc(C#N)cc1 + C: -9.3 | -7.7 | 5.6
C#CC(Cl)Cc1ccc(C#N)cc1 + Cl → C#CCCc1ccc(C#N)cc1 + ClCl: 26.5 | 25.9 | -19.0
C=CCCc1ccc(C#N)cc1 → C#CCCc1ccc(C#N)cc1 + [H][H]: 40.1 | 31.4 | -23.0
C#CCCc1ccc(C#N)cc1Cl + Cl → C#CCCc1ccc(C#N)cc1 + ClCl: 29.0 | 28.2 | -20.7
C#C + CCCc1ccc(C#N)cc1 → C#CCCc1ccc(C#N)cc1 + C: -6.7 | -6.3 | 4.6
C#CCCc1ccc(C#N)c([N+](=O)[O-])c1 + O → C#CCCc1ccc(C#N)cc1 + O[N+](=O)[O-]: 23.9 | 22.2 | -16.3